# Geometry (calculated, gas phase, Å, at the energy minimum)

22
C8H11NO2
C 0.9198 -1.7088 1.2534
H 1.3361 2.0104 -0.3787
O -1.6927 -0.6956 3.1668
H -1.0805 1.5017 -0.0852
N 0.1858 -1.6823 0.1057
H -0.0545 2.4602 -2.4085
H 0.9343 1.2109 -3.1857
H 1.6176 0.3489 -0.9454
O 1.7509 -2.4540 1.6937
C -0.8308 0.4618 -1.9796
H -1.6549 -0.7390 0.6633
C -0.4936 0.6725 -0.4863
C 0.2211 -0.4154 1.7568
H -0.5785 -0.5527 -2.2918
H 0.0708 -2.3891 -0.6014
C 0.9034 1.1722 -0.9204
H 0.9145 0.4243 1.8155
C -0.4939 -0.6013 3.0616
H 0.1604 -0.6702 3.9456
C 0.3138 1.4394 -2.3232
H -1.8368 0.6998 -2.3168
C -0.6124 -0.4939 0.4606
SMILES: O=C[C@H]1C(=O)N[C@@H]1C1CCC1